**Reaction thermochemistry, computed (isolated molecules, 298.15 K, from a machine-learned potential, ±2 kJ/mol)**

reaction	type	reaction enthalpy (kJ/mol)	Gibbs energy of reaction (kJ/mol)
O=C(O)CN1CCCO1 + C -> CCN1CCCO1 + O=CO	exchange of groups with methane	30	22
N#CC=CC=C=O + O -> N#CC(O)CC=C=O	addition of water to the C=C bond	1	46
O=P(O)(O)CC1CCC1 + C -> CC1CCC1 + CP(=O)(O)O	exchange of groups with methane	7	-2
OCCNCCl + ClCl -> OCCNC(Cl)Cl + Cl	chlorination of a saturated carbon	-108	-106
CCC=CC=NCl + Br -> CCCC(Br)C=NCl	addition of hydrogen bromide to the C=C bond	-49	-6
CC=C=CCCl + C -> C=C=CCCl + CC	exchange of groups with methane	19	17
C=CN=CC=CCN + BrBr -> NCC=CC=NC(Br)CBr	addition of bromine to the C=C bond	-109	-61
CC(=O)N(C)CS(C)=O + ClCl -> CN(CS(C)=O)C(=O)CCl + Cl	chlorination of a saturated carbon	-100	-97